Enthalpies of isomers of C15H24O3S, calculated (isolated molecules, 298.15 K, ±3 kJ/mol)

isomer,relative enthalpy (kJ/mol)
CC(=O)[C@H]1CC[C@H](S(=O)(=O)[C@H]2CC[C@@H]3CCC[C@@H]32)C1,0.0
CC(C)(C)c1ccoc1S(=O)(=O)C1CCCCCC1,110.0